**Enthalpies of isomers of C8H8N2S (computed, gas phase, 298.15 K, from a machine-learned potential, ±0.009 eV)**

isomer: relative enthalpy (eV)
- C=C[C@@H](CC#N)S/C=C/C#N: 0.019
- C=C[C@@H](CC#N)S/C=C\C#N: 0.000